## Effects of one substituent, computed (gas phase, 298.15 K, machine-learned potential, ±1.9 kJ/mol)

### Bond dissociation enthalpy

substituent: molecule; product; bond dissociation enthalpy (kJ/mol)
- bromo: O=C(CN[N+](=O)[O-])NCBr; O=[C]CN[N+](=O)[O-] + [NH]CBr; 406
- amino: NCNC(=O)CN[N+](=O)[O-]; [NH]CN + O=[C]CN[N+](=O)[O-]; 415
- H: CNC(=O)CN[N+](=O)[O-]; C[NH] + O=[C]CN[N+](=O)[O-]; 415
- carboxy: O=C(O)CNC(=O)CN[N+](=O)[O-]; [NH]CC(=O)O + O=[C]CN[N+](=O)[O-]; 416
- methoxycarbonyl: COC(=O)CNC(=O)CN[N+](=O)[O-]; COC(=O)C[NH] + O=[C]CN[N+](=O)[O-]; 417
- formyl: O=CCNC(=O)CN[N+](=O)[O-]; [NH]CC=O + O=[C]CN[N+](=O)[O-]; 418
- methoxy: COCNC(=O)CN[N+](=O)[O-]; COC[NH] + O=[C]CN[N+](=O)[O-]; 419
- methylsulfonyl: CS(=O)(=O)CNC(=O)CN[N+](=O)[O-]; CS(=O)(=O)C[NH] + O=[C]CN[N+](=O)[O-]; 422

### Deprotonation enthalpy

substituent: molecule; product; deprotonation enthalpy (kJ/mol)
- cyano: N#CCOC(=O)C(N)C#N; N#CCOC(=O)[C-](N)C#N; 1379
- carbamoyl: N#CC(N)C(=O)OCC(N)=O; N#C[C-](N)C(=O)OCC(N)=O; 1380
- bromo: N#CC(N)C(=O)OCBr; N#C[C-](N)C(=O)OCBr; 1381
- chloro: N#CC(N)C(=O)OCCl; N#C[C-](N)C(=O)OCCl; 1386
- trifluoromethyl: N#CC(N)C(=O)OCC(F)(F)F; N#C[C-](N)C(=O)OCC(F)(F)F; 1389
- hydroxymethyl: N#CC(N)C(=O)OCCO; N#C[C-](N)C(=O)OCCO; 1390
- acetyl: CC(=O)COC(=O)C(N)C#N; CC(=O)COC(=O)[C-](N)C#N; 1393
- hydroxy: N#CC(N)C(=O)OCO; N#C[C-](N)C(=O)OCO; 1394
- formyl: N#CC(N)C(=O)OCC=O; N#C[C-](N)C(=O)OCC=O; 1398
- acetoxy: CC(=O)OCOC(=O)C(N)C#N; CC(=O)OCOC(=O)[C-](N)C#N; 1399
- mercapto: N#CC(N)C(=O)OCS; N#C[C-](N)C(=O)OCS; 1400
- methylthio: CSCOC(=O)C(N)C#N; CSCOC(=O)[C-](N)C#N; 1407
- phenyl: N#CC(N)C(=O)OCc1ccccc1; N#C[C-](N)C(=O)OCc1ccccc1; 1414
- methoxycarbonyl: COC(=O)COC(=O)C(N)C#N; COC(=O)COC(=O)[C-](N)C#N; 1415
- vinyl: C=CCOC(=O)C(N)C#N; C=CCOC(=O)[C-](N)C#N; 1418
- cyclopropyl: N#CC(N)C(=O)OCC1CC1; N#C[C-](N)C(=O)OCC1CC1; 1425
- aminomethyl: N#CC(N)C(=O)OCCN; N#C[C-](N)C(=O)OCCN; 1426
- ethyl: CCCOC(=O)C(N)C#N; CCCOC(=O)[C-](N)C#N; 1426
- H: COC(=O)C(N)C#N; COC(=O)[C-](N)C#N; 1427
- methyl: CCOC(=O)C(N)C#N; CCOC(=O)[C-](N)C#N; 1428

- dihydroxyboryl: O=CCCCB(O)O; O=C[CH-]CCB(O)O; 1445
- carbamoyl: NC(=O)CCCC=O; NC(=O)CC[CH-]C=O; 1448
- 2-hydroxyethyl: O=CCCCCCO; O=C[CH-]CCCCO; 1461
- 4-nitrophenyl: O=CCCCc1ccc([N+](=O)[O-])cc1; O=C[CH-]CCc1ccc([N+](=O)[O-])cc1; 1470
- trifluoromethoxy: O=CCCCOC(F)(F)F; O=C[CH-]CCOC(F)(F)F; 1481
- difluoromethyl: O=CCCCC(F)F; O=C[CH-]CCC(F)F; 1488
- 4-chlorophenyl: O=CCCCc1ccc(Cl)cc1; O=C[CH-]CCc1ccc(Cl)cc1; 1491
- acetyl: CC(=O)CCCC=O; CC(=O)CC[CH-]C=O; 1496
- phenoxy: O=CCCCOc1ccccc1; O=C[CH-]CCOc1ccccc1; 1496
- methylthio: CSCCCC=O; CSCC[CH-]C=O; 1501
- trimethylsilyl: C[Si](C)(C)CCCC=O; C[Si](C)(C)CC[CH-]C=O; 1501
- 2-oxopropyl: CC(=O)CCCCC=O; CC(=O)CCC[CH-]C=O; 1502
- 2-thienyl: O=CCCCc1cccs1; O=C[CH-]CCc1cccs1; 1506
- propargyl: C#CCCCCC=O; C#CCCC[CH-]C=O; 1509
- 2-furyl: O=CCCCc1ccco1; O=C[CH-]CCc1ccco1; 1510
- propynyl: CC#CCCCC=O; CC#CCC[CH-]C=O; 1513
- 4-aminophenyl: Nc1ccc(CCCC=O)cc1; Nc1ccc(CC[CH-]C=O)cc1; 1513
- isopropenyl: C=C(C)CCCC=O; C=C(C)CC[CH-]C=O; 1514
- ethyl: CCCCCC=O; CCCC[CH-]C=O; 1522
- H: CCCC=O; CC[CH-]C=O; 1527